Bond dissociation enthalpies of CP(C)(=O)C1CCCC(Cl)C1, computed (gas phase, 298.15 K, machine-learned potential, ±0.5 kcal/mol)

{"bond": "C-H", "radicals_formed": "[CH2]P(C)(=O)C1CCCC(Cl)C1 + hydrogen atom ([H])", "bond_dissociation_enthalpy_kcal_per_mol": 103.2}
{"bond": "C-H", "radicals_formed": "CP(C)(=O)C1C[CH]CC(Cl)C1 + hydrogen atom ([H])", "bond_dissociation_enthalpy_kcal_per_mol": 99.5}
{"bond": "C-H", "radicals_formed": "CP(C)(=O)C1[CH]C(Cl)CCC1 + hydrogen atom ([H])", "bond_dissociation_enthalpy_kcal_per_mol": 99.1}
{"bond": "C-H", "radicals_formed": "CP(C)(=O)C1CC[CH]C(Cl)C1 + hydrogen atom ([H])", "bond_dissociation_enthalpy_kcal_per_mol": 98.2}
{"bond": "C-H", "radicals_formed": "CP(C)(=O)C1[CH]CCC(Cl)C1 + hydrogen atom ([H])", "bond_dissociation_enthalpy_kcal_per_mol": 98.0}
{"bond": "C-H", "radicals_formed": "CP(C)(=O)C1CCC[C](Cl)C1 + hydrogen atom ([H])", "bond_dissociation_enthalpy_kcal_per_mol": 97.1}
{"bond": "C-H", "radicals_formed": "CP(C)(=O)[C]1CCCC(Cl)C1 + hydrogen atom ([H])", "bond_dissociation_enthalpy_kcal_per_mol": 95.8}
{"bond": "C-Cl", "radicals_formed": "CP(C)(=O)C1C[CH]CCC1 + chlorine atom ([Cl])", "bond_dissociation_enthalpy_kcal_per_mol": 86.4}
{"bond": "C-P", "radicals_formed": "methyl radical ([CH3]) + C[P](=O)C1CCCC(Cl)C1", "bond_dissociation_enthalpy_kcal_per_mol": 86.3}
{"bond": "C-P", "radicals_formed": "C[P](C)=O + ClC1C[CH]CCC1", "bond_dissociation_enthalpy_kcal_per_mol": 83.5}